# Computed conformers (isolated molecules, atoms numbered as in the SMILES, hydrogens last, ±0.1 kcal/mol)

## C#CCc1cc(CC=C)n[nH]1

conformer: shape | relative energy (kcal/mol)
1: C2-C3-C4-C5 -180°; C5-C6-C7-C8 -53°; C6-C7-C8-C9 121° | 0.00
2: C2-C3-C4-C5 -180°; C5-C6-C7-C8 75°; C6-C7-C8-C9 4° | 0.41

## C#CCc1cc(COC)n[nH]1

1: C2-C3-C4-C5 -179°; C5-C6-C7-O8 -60°; C6-C7-O8-C9 -68° | 0.00
2: C2-C3-C4-C5 176°; C5-C6-C7-O8 56°; C6-C7-O8-C9 67° | 0.00
3: C2-C3-C4-C5 -175°; C5-C6-C7-O8 42°; C6-C7-O8-C9 -179° | 0.80

## C#CCc1cc(OC(C)=O)n[nH]1

1: C2-C3-C4-C5 179°; C5-C6-O7-C8 9°; C6-O7-C8-C9 180° | 0.00
2: C2-C3-C4-C5 180°; C5-C6-O7-C8 24°; C6-O7-C8-C9 -178° | 0.05

## C#Cc1cc(-c2ccc(OC)cc2)[nH]n1

1: C4-C5-C6-C7 -30°; C8-C9-O10-C11 0° | 0.00
2: C4-C5-C6-C7 31°; C8-C9-O10-C11 -180° | 0.01

## C#Cc1cc(-c2ccc(OC)cc2)n[nH]1

1: C4-C5-C6-C7 0°; C8-C9-O10-C11 0° | 0.00
2: C4-C5-C6-C7 -1°; C8-C9-O10-C11 -180° | 0.00

## C#Cc1cc(B(O)O)[nH]n1

1: C4-C5-B6-O7 1°; C5-B6-O7-H13 0°; C5-B6-O8-H14 -180° | 0.00
2: C4-C5-B6-O7 0°; C5-B6-O7-H13 -180°; C5-B6-O8-H14 180° | 2.68
3: C4-C5-B6-O7 1°; C5-B6-O7-H13 -180°; C5-B6-O8-H14 0° | 3.50

15
C#Cc1cc(B(O)O)[nH]n1 conformer 1, 0.00 kcal/mol
C -2.8138 -0.3000 2.9747
C -1.8838 -0.3399 2.2082
C -0.8074 -0.3578 1.2768
C -0.7051 0.3531 0.0643
C 0.5222 -0.0008 -0.4696
B 1.2855 0.3900 -1.7619
O 0.8138 1.2701 -2.6859
O 2.4976 -0.1958 -1.9581
N 1.0518 -0.8707 0.4305
N 0.2827 -1.1076 1.4900
H -3.6237 -0.2718 3.6601
H -1.4375 1.0260 -0.3460
H -0.0416 1.6401 -2.4679
H 2.9151 0.0918 -2.7726
H 1.9442 -1.3266 0.3575

15
C#Cc1cc(B(O)O)[nH]n1 conformer 2, 2.68 kcal/mol
C 3.5141 -0.7487 2.1671
C 2.4901 -0.7181 1.5308
C 1.2830 -0.6417 0.7797
C 0.5829 0.5151 0.3842
C -0.5152 0.0563 -0.3207
B -1.6903 0.7702 -1.0284
O -1.7348 2.1292 -0.9926
O -2.6054 -0.0398 -1.6425
N -0.4020 -1.2991 -0.3002
N 0.6656 -1.7527 0.3514
H 4.4155 -0.7906 2.7257
H 0.8428 1.5383 0.5850
H -2.4779 2.5319 -1.4422
H -3.3323 0.4054 -2.0782
H -1.0362 -1.9555 -0.7192

15
C#Cc1cc(B(O)O)[nH]n1 conformer 3, 3.50 kcal/mol
C 0.2402 3.2058 2.5848
C 0.2875 2.3617 1.7252
C 0.3181 1.3425 0.7317
C -0.3844 0.1214 0.7215
C -0.0171 -0.5120 -0.4517
B -0.4680 -1.8921 -1.0050
O -1.3570 -2.5895 -0.2553
O -0.0375 -2.4458 -2.1784
N 0.8563 0.3492 -1.0479
N 1.0786 1.4720 -0.3631
H 0.2077 3.9573 3.3335
H -1.0653 -0.2515 1.4646
H -1.5866 -3.4295 -0.6581
H 0.5906 -1.9308 -2.6806
H 1.3370 0.2413 -1.9214